**Enthalpies of isomers (calculated, isolated molecules, 298.15 K)**

C14H28N2O3S2 (±0.9 kcal/mol):

isomer	ΔH relative to the lowest isomer listed (kcal/mol)
CN[C@H]1C[C@H](NO)[C@@H]2[C@@H](S(C)(=O)=O)SC[C@]2(C(C)(C)C)C1	40.2
N[C@]1(NS(=O)(=O)[C@H]2CCCCCCS2)CCC[C@@H](CO)C1	0.0

C6H10O3 (±0.4 kcal/mol):

isomer	ΔH relative to the lowest isomer listed (kcal/mol)
CC(=O)C[C@H](O)C(C)=O	0.0
CO/C=C(/C)OC(C)=O	19.1
C/C(=C\CCO)C(=O)O	0.4
CC(=O)C[C@H](O)CC=O	6.0
CCC(=O)C[C@H](O)C=O	7.6

C16H19N7O (±0.3 kcal/mol):

isomer	ΔH relative to the lowest isomer listed (kcal/mol)
CN([C@H]1CCc2cn[nH]c2C1)[C@@H](Cc1nnno1)c1ccncc1	1.8
CN([C@H]1CCc2cn[nH]c2C1)[C@H](Cc1nnno1)c1ccncc1	0.0

C7H16FN (±0.4 kcal/mol):

isomer	ΔH relative to the lowest isomer listed (kcal/mol)
CN(C)CCCCCF	15.4
CC(C)(C)C[C@H](N)CF	0.0

C5H11N3O2 (±0.5 kcal/mol):

isomer	ΔH relative to the lowest isomer listed (kcal/mol)
CC(=O)[C@H](N)C(=O)NCN	14.3
NCCNC(=O)[C@H](N)C=O	23.8
NC[C@H](N)C(=O)NCC=O	23.1
CNC(=O)[C@H](N)NC(C)=O	0.0

C8H13ClS (±0.2 kcal/mol):

isomer	ΔH relative to the lowest isomer listed (kcal/mol)
CS[C@H]1C=CCC[C@H]1CCl	1.6
CS[C@H]1C=CCC[C@@H]1CCl	0.0

C7H14O5 (±0.5 kcal/mol):

isomer	ΔH relative to the lowest isomer listed (kcal/mol)
COCCOCOCCC(=O)O	0.0
COC(=O)COCOCCCO	2.1
COCCOCOCC(=O)OC	12.8

C7H9NO3S (±0.2 kcal/mol):

isomer	ΔH relative to the lowest isomer listed (kcal/mol)
CS(=O)(=O)[C@H]1CC[C@@H](C#N)C1=O	0.5
CS(=O)(=O)[C@H]1CC[C@H](C#N)C1=O	0.0